Bond strengths, computed (gas phase, 298.15 K, some bonds left out, ±0.02 eV):

**CC(C)NC(=S)NBr**

| bond | radicals formed | bond dissociation enthalpy (eV) |
| --- | --- | --- |
| C-C | methyl radical ([CH3]) + C[CH]NC(=S)NBr | 3.637 |
| C-N | isopropyl radical (C[CH]C) + [NH]C(=S)NBr | 3.692 |
| C-N | CC(C)N[C]=S + [NH]Br | 3.474 |
| Br-N | CC(C)NC([NH])=S + bromine atom ([Br]) | 1.882 |
| C-H | [CH2]C(C)NC(=S)NBr + hydrogen atom ([H]) | 4.430 |
| C-H | C[C](C)NC(=S)NBr + hydrogen atom ([H]) | 4.173 |
| N-H | CC(C)[N]C(=S)NBr + hydrogen atom ([H]) | 4.340 |
| N-H | CC(C)NC(=S)[N]Br + hydrogen atom ([H]) | 3.918 |

**CC1CC(N)OC1=O**

| bond | radicals formed | bond dissociation enthalpy (eV) |
| --- | --- | --- |
| C-C | methyl radical ([CH3]) + NC1C[CH]C(=O)O1 | 3.709 |
| C-N | CC1C[CH]OC1=O + amino radical ([NH2]) | 3.981 |
| C-H | [CH2]C1CC(N)OC1=O + hydrogen atom ([H]) | 4.437 |
| C-H | C[C]1CC(N)OC1=O + hydrogen atom ([H]) | 3.950 |
| C-H | CC1[CH]C(N)OC1=O + hydrogen atom ([H]) | 4.343 |
| C-H | CC1C[C](N)OC1=O + hydrogen atom ([H]) | 4.176 |
| N-H | CC1CC([NH])OC1=O + hydrogen atom ([H]) | 4.507 |